Bond dissociation enthalpy by substituent, computed (isolated molecules, 298.15 K, ±1.9 kJ/mol):

| substituent | molecule | product | bond dissociation enthalpy (kJ/mol) |
| --- | --- | --- | --- |
| benzyl | c1ccc(CC2CCCCN2)cc1 | [CH]1CCCC(Cc2ccccc2)N1 + [H] | 378 |
| ethyl | CCC1CCCCN1 | CCC1CCC[CH]N1 + [H] | 385 |
| vinyl | C=CC1CCCCN1 | C=CC1CCC[CH]N1 + [H] | 385 |
| phenyl | c1ccc(C2CCCCN2)cc1 | [CH]1CCCC(c2ccccc2)N1 + [H] | 385 |
| formyl | O=CC1CCCCN1 | O=CC1CCC[CH]N1 + [H] | 387 |
| methylsulfonyl | CS(=O)(=O)C1CCCCN1 | CS(=O)(=O)C1CCC[CH]N1 + [H] | 388 |
| methoxy | COC1CCCCN1 | COC1CCC[CH]N1 + [H] | 390 |
| acetamido | CC(=O)NC1CCCCN1 | CC(=O)NC1CCC[CH]N1 + [H] | 391 |
| cyano | N#CC1CCCCN1 | N#CC1CCC[CH]N1 + [H] | 392 |
| bromo | BrC1CCCCN1 | BrC1CCC[CH]N1 + [H] | 392 |
| fluoro | FC1CCCCN1 | FC1CCC[CH]N1 + [H] | 392 |
| nitro | O=[N+]([O-])C1CCCCN1 | O=[N+]([O-])C1CCC[CH]N1 + [H] | 393 |